A relaxed molecule, calculated positions (Å). Atoms in the order of the SMILES, hydrogens last

CN(C)CBCC#N:

19
CN(C)CBCC#N
C -0.226 2.028 -0.503
N -0.924 0.983 0.223
C -1.212 1.431 1.574
C -0.128 -0.233 0.248
B 0.082 -0.956 -1.107
C 0.970 -2.257 -1.204
C 1.538 -2.724 0.054
N 1.963 -3.064 1.075
H -0.840 2.926 -0.537
H -0.036 1.707 -1.527
H 0.738 2.285 -0.034
H -0.294 1.654 2.142
H -1.764 0.659 2.107
H -1.822 2.332 1.540
H -0.630 -0.977 0.886
H 0.849 -0.087 0.754
H -0.430 -0.587 -2.117
H 1.779 -2.062 -1.915
H 0.383 -3.060 -1.657